Conformers (computed, gas phase, atoms numbered as in the SMILES, hydrogens last, from a machine-learned potential, ±0.1 kcal/mol)

CC[C@@]1(CCO)CC[C@@H]1C#N:

conformer  shape                                                                    relative energy (kcal/mol)
1          C1-C2-C3-C4 -57°; C2-C3-C4-C5 -52°; C3-C4-C5-O6 -52°; C4-C5-O6-H21 -63°  0.00
2          C1-C2-C3-C4 -57°; C2-C3-C4-C5 -57°; C3-C4-C5-O6 -173°; C4-C5-O6-H21 65°  1.83
3          C1-C2-C3-C4 59°; C2-C3-C4-C5 56°; C3-C4-C5-O6 169°; C4-C5-O6-H21 60°     1.87
4          C1-C2-C3-C4 56°; C2-C3-C4-C5 66°; C3-C4-C5-O6 -76°; C4-C5-O6-H21 -175°   2.47
5          C1-C2-C3-C4 63°; C2-C3-C4-C5 177°; C3-C4-C5-O6 -70°; C4-C5-O6-H21 -173°  2.68

CC[C@@]1(CCO)CC[C@H]1C#N:

conformer  shape                                                                      relative energy (kcal/mol)
1          C1-C2-C3-C4 -55°; C2-C3-C4-C5 -59°; C3-C4-C5-O6 -63°; C4-C5-O6-H21 163°    0.00
2          C1-C2-C3-C4 -56°; C2-C3-C4-C5 -58°; C3-C4-C5-O6 -172°; C4-C5-O6-H21 -179°  0.79
3          C1-C2-C3-C4 -60°; C2-C3-C4-C5 -51°; C3-C4-C5-O6 -61°; C4-C5-O6-H21 178°    1.21
4          C1-C2-C3-C4 49°; C2-C3-C4-C5 56°; C3-C4-C5-O6 59°; C4-C5-O6-H21 178°       1.29
5          C1-C2-C3-C4 -56°; C2-C3-C4-C5 -58°; C3-C4-C5-O6 -172°; C4-C5-O6-H21 -65°   1.43

CC[C@@]1(CCO)CCSCO1:

conformer  shape                                                                                                          relative energy (kcal/mol)
1          C1-C2-C3-C4 58°; C2-C3-C4-C5 69°; C3-C4-C5-O6 -68°; C4-C5-O6-H21 -173°; C2 on C3 axial; C4 on C3 equatorial    0.00
2          C1-C2-C3-C4 -54°; C2-C3-C4-C5 -54°; C3-C4-C5-O6 -66°; C4-C5-O6-H21 46°; hydrogen bond O6-H···O11 1.99 Å        0.15
3          C1-C2-C3-C4 66°; C2-C3-C4-C5 -175°; C3-C4-C5-O6 176°; C4-C5-O6-H21 -176°; C2 on C3 axial; C4 on C3 equatorial  0.15
4          C1-C2-C3-C4 179°; C2-C3-C4-C5 -61°; C3-C4-C5-O6 82°; C4-C5-O6-H21 68°; C2 on C3 equatorial; C4 on C3 axial     1.30
5          C1-C2-C3-C4 80°; C2-C3-C4-C5 -56°; C3-C4-C5-O6 87°; C4-C5-O6-H21 177°; C2 on C3 axial; C4 on C3 equatorial     1.55

CC[C@@]1(CCl)CN(C(=O)[C@H](N)O)CCCN1:

conformer  shape                                                                                                                               relative energy (kcal/mol)
1          C1-C2-C3-C4 50°; C2-C3-C4-Cl5 54°; C6-N7-C8-O9 0°; N7-C8-C10-N11 -75°; C8-C10-N11-H27 -175°; hydrogen bond O12-H···O9 1.96 Å        0.00
2          C1-C2-C3-C4 -49°; C2-C3-C4-Cl5 -59°; C6-N7-C8-O9 -3°; N7-C8-C10-N11 -75°; C8-C10-N11-H27 -178°; hydrogen bond O12-H···O9 1.96 Å     1.62
3          C1-C2-C3-C4 -178°; C2-C3-C4-Cl5 -61°; C6-N7-C8-O9 -176°; N7-C8-C10-N11 -76°; C8-C10-N11-H27 -176°; hydrogen bond O12-H···O9 1.93 Å  2.08
4          C1-C2-C3-C4 -48°; C2-C3-C4-Cl5 -175°; C6-N7-C8-O9 -176°; N7-C8-C10-N11 -74°; C8-C10-N11-H27 -58°; hydrogen bond O12-H···O9 1.94 Å   2.34
5          C1-C2-C3-C4 177°; C2-C3-C4-Cl5 -62°; C6-N7-C8-O9 0°; N7-C8-C10-N11 -74°; C8-C10-N11-H27 -178°; hydrogen bond O12-H···O9 1.96 Å      4.23

CC[C@@]1(CF)OC[C@@H](NC(=O)c2cnsn2)C[C@@H](Br)S1:

conformer  shape                                                                                             relative energy (kcal/mol)
1          C1-C2-C3-C4 -55°; C2-C3-C4-F5 -50°; C7-C8-N9-C10 -80°; C8-N9-C10-O11 0°; N9-C10-C12-C13 -180°     0.00
2          C1-C2-C3-C4 -55°; C2-C3-C4-F5 -49°; C7-C8-N9-C10 -148°; C8-N9-C10-O11 4°; N9-C10-C12-C13 -179°    0.76
3          C1-C2-C3-C4 69°; C2-C3-C4-F5 -177°; C7-C8-N9-C10 56°; C8-N9-C10-O11 -4°; N9-C10-C12-C13 177°      1.20
4          C1-C2-C3-C4 -66°; C2-C3-C4-F5 68°; C7-C8-N9-C10 59°; C8-N9-C10-O11 -3°; N9-C10-C12-C13 180°       1.60
5          C1-C2-C3-C4 -168°; C2-C3-C4-F5 -173°; C7-C8-N9-C10 -151°; C8-N9-C10-O11 4°; N9-C10-C12-C13 -179°  2.28

CC[C@@]1(CF)OC[C@H](NC(=O)c2cnsn2)C[C@@H](Br)S1:

conformer  shape                                                                                            relative energy (kcal/mol)
1          C1-C2-C3-C4 -54°; C2-C3-C4-F5 -50°; C7-C8-N9-C10 153°; C8-N9-C10-O11 -2°; N9-C10-C12-C13 177°    0.00
2          C1-C2-C3-C4 -167°; C2-C3-C4-F5 -177°; C7-C8-N9-C10 151°; C8-N9-C10-O11 -2°; N9-C10-C12-C13 179°  0.52
3          C1-C2-C3-C4 -67°; C2-C3-C4-F5 69°; C7-C8-N9-C10 153°; C8-N9-C10-O11 -2°; N9-C10-C12-C13 176°     0.60
4          C1-C2-C3-C4 -172°; C2-C3-C4-F5 63°; C7-C8-N9-C10 155°; C8-N9-C10-O11 0°; N9-C10-C12-C13 179°     1.23
5          C1-C2-C3-C4 53°; C2-C3-C4-F5 49°; C7-C8-N9-C10 -57°; C8-N9-C10-O11 2°; N9-C10-C12-C13 -179°      3.17